Isomers of C7H11ClN4O2 (calculated, isolated molecules, 298.15 K, from a machine-learned potential, ±3 kJ/mol)

| isomer | enthalpy above the lowest of these (kJ/mol) |
| --- | --- |
| COC(=O)n1nnc([C@H](Cl)C(C)C)n1 | 0 |
| NC(=O)N[C@]1(Cl)[C@H]2CCN[C@]21/C=N/O | 61 |